## Acidities, calculated (gas phase, 298.15 K, from a machine-learned potential, ±0.02 eV)

### NCN1CCC(CO)C1

| ion formed | atom | deprotonation enthalpy (eV) |
| --- | --- | --- |
| NCN1CCC(C[O-])C1 | O | 16.146 |
| [NH-]CN1CCC(CO)C1 | N | 16.764 |

### NCN1CCC(Cc2ccccc2)C1

| ion formed | atom | deprotonation enthalpy (eV) |
| --- | --- | --- |
| [NH-]CN1CCC(Cc2ccccc2)C1 | N | 16.909 |

### NCN1CCC(O)C1

| ion formed | atom | deprotonation enthalpy (eV) |
| --- | --- | --- |
| NCN1CCC([O-])C1 | O | 16.115 |

### NCN1CCC(S)C1

| ion formed | atom | deprotonation enthalpy (eV) |
| --- | --- | --- |
| NCN1CCC([S-])C1 | S | 15.149 |
| [NH-]CN1CCC(S)C1 | N | 16.727 |

### NCN1CCC([N+](=O)[O-])C1

| ion formed | atom | deprotonation enthalpy (eV) |
| --- | --- | --- |
| NCN1CC[C-]([N+](=O)[O-])C1 | C | 15.225 |
| [NH-]CN1CCC([N+](=O)[O-])C1 | N | 16.432 |

### NCN1CCCC1

| ion formed | atom | deprotonation enthalpy (eV) |
| --- | --- | --- |
| [NH-]CN1CCCC1 | N | 16.970 |

### NN1CCC(C=O)C1

| ion formed | atom | deprotonation enthalpy (eV) |
| --- | --- | --- |
| NN1CC[C-](C=O)C1 | C | 15.644 |
| [NH-]N1CCC(C=O)C1 | N | 16.617 |

### NN1CCC(Cc2ccccc2)C1

| ion formed | atom | deprotonation enthalpy (eV) |
| --- | --- | --- |
| [NH-]N1CCC(Cc2ccccc2)C1 | N | 16.892 |